Conformers of COC(=O)[C@H]1CC[C@@H]2C[C@H](OC)C[C@H]21 (computed, isolated molecules, atoms numbered as in the SMILES, hydrogens last, ±0.004 eV):

conformer	shape	ΔE (eV)
1	C1-O2-C3-O4 -2°; O2-C3-C5-C6 155°; C9-C10-O11-C12 165°	0.000
2	C1-O2-C3-O4 -2°; O2-C3-C5-C6 156°; C9-C10-O11-C12 70°	0.002
3	C1-O2-C3-O4 0°; O2-C3-C5-C6 -43°; C9-C10-O11-C12 165°	0.068
4	C1-O2-C3-O4 1°; O2-C3-C5-C6 -39°; C9-C10-O11-C12 165°	0.068